# Electron affinities of radicals (computed, isolated molecules, 298.15 K, machine-learned potential, ±1.8 kJ/mol)

radical: anion | electron affinity (kJ/mol)
C=C(C)CB[S]: C=C(C)CB[S-] | 252.2